Bond dissociation enthalpies of CC(C)c1coc(C(=O)O)n1, computed (gas phase, 298.15 K, ±2 kJ/mol):

| bond | radicals formed | bond dissociation enthalpy (kJ/mol) |
| --- | --- | --- |
| C-C | methyl radical ([CH3]) + C[CH]c1coc(C(=O)O)n1 | 329 |
| C-C | isopropyl radical (C[CH]C) + O=C(O)c1n[c]co1 | 464 |
| C-C | CC(C)c1co[c]n1 + O=[C]O | 453 |
| C-O | CC(C)c1coc([C]=O)n1 + hydroxyl radical ([OH]) | 460 |
| C-H | [CH2]C(C)c1coc(C(=O)O)n1 + hydrogen atom ([H]) | 430 |
| C-H | C[C](C)c1coc(C(=O)O)n1 + hydrogen atom ([H]) | 364 |
| C-H | CC(C)c1[c]oc(C(=O)O)n1 + hydrogen atom ([H]) | 510 |
| O-H | CC(C)c1coc(C([O])=O)n1 + hydrogen atom ([H]) | 467 |